A distorted molecule, computed positions (Å), relaxed positions (Å), forces (eV/Å, ±0.009) and work on the way back, half of force times distance (eV). Atoms in the order of the SMILES, hydrogens last

**C#CC/C=C\C(=C)C1CCC1**

| atom | x (Å) | y (Å) | z (Å) | x0 (Å) | y0 (Å) | z0 (Å) | Fx (eV/Å) | Fy (eV/Å) | Fz (eV/Å) | work (eV) |
| --- | --- | --- | --- | --- | --- | --- | --- | --- | --- | --- |
| C1 | -1.480 | -4.423 | 0.884 | -1.502 | -4.422 | 0.839 | 0.209 | -2.141 | -0.382 | 0.005 |
| C2 | -1.609 | -3.242 | 0.978 | -1.623 | -3.231 | 0.977 | -0.215 | 1.389 | 0.360 | 0.009 |
| C3 | -1.723 | -1.801 | 1.169 | -1.738 | -1.781 | 1.154 | -0.651 | 0.679 | -0.748 | 0.017 |
| C4 | -0.559 | -1.215 | 1.900 | -0.557 | -1.208 | 1.892 | -0.862 | -0.827 | 0.124 | -0.004 |
| C5 | 0.421 | -0.562 | 1.339 | 0.451 | -0.521 | 1.344 | 3.402 | 2.456 | -0.375 | 0.100 |
| C6 | 0.658 | -0.186 | -0.108 | 0.642 | -0.201 | -0.081 | -0.840 | -1.203 | 1.360 | 0.034 |
| C7 | 0.457 | -1.092 | -1.077 | 0.478 | -1.107 | -1.053 | 0.008 | -0.851 | 1.038 | 0.019 |
| C8 | 1.089 | 1.206 | -0.310 | 1.076 | 1.207 | -0.349 | -1.220 | 1.075 | -1.313 | 0.034 |
| C9 | 0.085 | 2.391 | -0.004 | 0.113 | 2.366 | 0.018 | 1.089 | -0.160 | 1.680 | 0.036 |
| C10 | 0.664 | 3.167 | -1.191 | 0.669 | 3.131 | -1.203 | -0.928 | -1.109 | -0.807 | 0.022 |
| C11 | 1.104 | 1.781 | -1.751 | 1.132 | 1.775 | -1.782 | 2.096 | 0.161 | -0.497 | 0.037 |
| H12 | -1.377 | -5.486 | 0.734 | -1.399 | -5.471 | 0.718 | -0.053 | 0.648 | 0.144 | 0.004 |
| H13 | -1.842 | -1.310 | 0.168 | -1.832 | -1.310 | 0.177 | 0.178 | -0.394 | 0.825 | 0.005 |
| H14 | -2.628 | -1.554 | 1.740 | -2.650 | -1.571 | 1.714 | 0.044 | -0.292 | -0.146 | 0.004 |
| H15 | -0.517 | -1.365 | 2.959 | -0.548 | -1.369 | 2.963 | -0.130 | -0.106 | 0.443 | 0.003 |
| H16 | 1.236 | -0.099 | 2.025 | 1.201 | -0.116 | 2.016 | -1.445 | -0.909 | -1.026 | 0.038 |
| H17 | 0.208 | -2.146 | -0.806 | 0.212 | -2.131 | -0.830 | 0.144 | 1.067 | -0.413 | 0.013 |
| H18 | 0.628 | -0.839 | -2.094 | 0.640 | -0.846 | -2.090 | 0.069 | 0.025 | -0.734 | -0.001 |
| H19 | 2.023 | 1.413 | 0.177 | 2.034 | 1.384 | 0.150 | 0.545 | 0.038 | 0.306 | -0.002 |
| H20 | 0.219 | 2.834 | 1.008 | 0.205 | 2.819 | 1.002 | -0.451 | -0.201 | -0.657 | 0.007 |
| H21 | -0.918 | 2.028 | -0.156 | -0.921 | 2.062 | -0.145 | -0.392 | 0.146 | -0.063 | 0.003 |
| H22 | 1.506 | 3.770 | -0.928 | 1.519 | 3.751 | -0.923 | 0.455 | 0.370 | 0.222 | 0.000 |
| H23 | -0.043 | 3.729 | -1.810 | -0.027 | 3.724 | -1.792 | 0.233 | -0.013 | 0.201 | 0.004 |
| H24 | 0.364 | 1.331 | -2.403 | 0.349 | 1.336 | -2.401 | -0.250 | -0.020 | 0.094 | 0.002 |
| H25 | 2.104 | 1.715 | -2.271 | 2.079 | 1.732 | -2.313 | -1.038 | 0.173 | 0.366 | 0.007 |

Sum of the work: 0.395 eV. Energy above the relaxed shape: 0.402 eV